Molecules relaxed and distorted: calculated positions (pm); atoms in the order of the SMILES, hydrogens last

C#CC/C=C/C=C/C=C/N:

58 zJ higher:
{"atoms": ["C", "C", "C", "C", "C", "C", "C", "C", "C", "N", "H", "H", "H", "H", "H", "H", "H", "H", "H", "H", "H"],
 "positions": [[-84.7, 83.8, -435.4], [-15.2, 153.9, -366.2], [68.7, 238.2, -281.4], [81.8, 190.6, -139.3], [24.2, 81.0, -88.3], [39.5, 38.7, 49.2], [-19.1, -71.6, 99.9], [-11.7, -122.4, 229.5], [-66.0, -227.5, 282.2], [-64.8, -271.6, 413.8], [-145.6, 22.7, -497.1], [28.3, 339.7, -282.0], [168.0, 245.6, -326.5], [143.9, 252.6, -75.6], [-37.8, 19.4, -152.6], [101.6, 100.1, 113.9], [-81.1, -132.0, 34.2], [55.5, -57.0, 303.4], [-127.3, -287.1, 215.6], [-72.3, -371.1, 425.5], [8.1, -232.3, 471.1]]}

Relaxed:
{"atoms": ["C", "C", "C", "C", "C", "C", "C", "C", "C", "N", "H", "H", "H", "H", "H", "H", "H", "H", "H", "H", "H"],
 "positions": [[-84.7, 83.8, -435.4], [-15.2, 153.9, -366.2], [68.7, 238.2, -281.4], [81.8, 190.6, -139.3], [24.2, 81.0, -88.3], [39.5, 38.7, 49.2], [-19.1, -71.6, 99.9], [-5.6, -116.4, 236.2], [-66.0, -227.5, 282.2], [-64.8, -271.6, 413.8], [-145.6, 22.7, -497.1], [28.3, 339.7, -282.0], [168.0, 245.6, -326.5], [143.9, 252.6, -75.6], [-37.8, 19.4, -152.6], [101.6, 100.1, 113.9], [-81.1, -132.0, 34.2], [55.5, -57.0, 303.4], [-127.3, -287.1, 215.6], [-72.3, -371.1, 425.5], [8.1, -232.3, 471.1]]}

N/C=C/C=C\CN:

48 zJ higher:
{"atoms": ["N", "C", "C", "C", "C", "C", "N", "H", "H", "H", "H", "H", "H", "H", "H", "H", "H"],
 "positions": [[101.3, 58.8, -324.1], [120.7, -11.6, -203.9], [54.6, 16.4, -86.8], [67.9, -67.8, 27.5], [10.4, -57.3, 147.5], [-85.7, 43.4, 185.4], [-227.4, -5.6, 208.9], [62.0, 148.3, -315.2], [183.5, 68.0, -381.5], [187.6, -91.0, -210.0], [-16.2, 98.1, -84.3], [141.5, -155.0, 13.4], [35.8, -127.2, 225.3], [-59.1, 97.9, 276.2], [-96.8, 125.6, 108.2], [-226.5, -70.9, 285.6], [-253.6, -59.9, 126.3]]}

Relaxed:
{"atoms": ["N", "C", "C", "C", "C", "C", "N", "H", "H", "H", "H", "H", "H", "H", "H", "H", "H"],
 "positions": [[102.6, 60.3, -322.1], [119.8, -9.4, -203.4], [54.0, 14.2, -88.4], [71.1, -70.7, 27.7], [11.3, -57.5, 147.3], [-90.0, 46.3, 185.1], [-225.3, -6.2, 207.4], [58.4, 150.3, -312.7], [183.5, 64.1, -381.5], [188.4, -92.8, -210.2], [-14.5, 98.0, -83.5], [140.0, -153.7, 14.9], [34.3, -130.9, 223.9], [-59.2, 96.5, 277.0], [-96.6, 123.5, 108.7], [-223.9, -72.3, 284.1], [-253.8, -59.3, 126.0]]}